# Tautomeric equilibria (computed, isolated molecules, 298.15 K, ±1.5 kJ/mol)

tautomer A               tautomer B               ΔH (A to B) (kJ/mol)  ΔG (A to B) (kJ/mol)
N#CC1SC1CN=O             N#CC1SC1C=NO             -65                   -64
OC=CCCCCBr               O=CCCCCCBr               -37                   -38
C#CC(C)(C)C=[N+]([O-])O  C#CC(C)(C)C[N+](=O)[O-]  -53                   -53